Electron affinities of radicals (calculated, isolated molecules, 298.15 K, from a machine-learned potential, ±2 kJ/mol)

radical                     anion                        electron affinity (kJ/mol)
[O]C(=O)C1CC(C2CC2)C(=O)O1  O=C([O-])C1CC(C2CC2)C(=O)O1  395.8
O=C(O)[C]1CC(C2CC2)C(=O)O1  O=C(O)[C-]1CC(C2CC2)C(=O)O1  176.3
O=C1OC(C(=O)O)C[C]1C1CC1    O=C1OC(C(=O)O)C[C-]1C1CC1    211.0
[O]CCC=CC1CO1               [O-]CCC=CC1CO1               209.6
CN(C)c1cc(C[NH])cc(C=O)n1   CN(C)c1cc(C[NH-])cc(C=O)n1   139.8